# Computed acidities (isolated molecules, 298.15 K, from a machine-learned potential, ±0.5 kcal/mol)

## CCNc1cccc(N)c1

| ion formed | atom | deprotonation enthalpy (kcal/mol) |
| --- | --- | --- |
| CC[N-]c1cccc(N)c1 | N | 364.8 |
| CCNc1cccc([NH-])c1 | N | 368.6 |

## CCNc1cccc(NC(C)=O)c1

| ion formed | atom | deprotonation enthalpy (kcal/mol) |
| --- | --- | --- |
| CCNc1cccc([N-]C(C)=O)c1 | N | 350.4 |
| CC[N-]c1cccc(NC(C)=O)c1 | N | 357.6 |
| [CH2-]C(=O)Nc1cccc(NCC)c1 | C | 368.4 |